**Bond lengths and angles, computed (gas phase, atoms numbered as in the SMILES, hydrogens last)**

CCc1cccc(COc2ccccc2)c1:

bond	length (Å)
C1-C2	1.528
C2-C3	1.504
C3:C4	1.394
C4:C5	1.390
C5:C6	1.390
C6:C7	1.392
C7-C8	1.508
C8-O9	1.416
O9-C10	1.365
C10:C11	1.395
C11:C12	1.385
C12:C13	1.394
C13:C14	1.387
C14:C15	1.395
C7:C16	1.391
C16:C3	1.394
C15:C10	1.392
C1-H17	1.089
C1-H18	1.090
C1-H19	1.090
C2-H20	1.091
C2-H21	1.091
C4-H22	1.083
C5-H23	1.081
C6-H24	1.083
C8-H25	1.094
C8-H26	1.089
C11-H27	1.081
C12-H28	1.081
C13-H29	1.080
C14-H30	1.081
C15-H31	1.079
C16-H32	1.083

angle	value (degrees)
C1-C2-C3	111.7
C2-C3-C4	120.8
C2-C3-C16	120.4
C4-C3-C16	118.7
C3-C4-C5	120.6
C4-C5-C6	120.1
C5-C6-C7	120.0
C6-C7-C8	119.7
C6-C7-C16	119.5
C8-C7-C16	120.8
C7-C8-O9	113.8
C8-O9-C10	117.7
O9-C10-C11	115.3
O9-C10-C15	124.6

C[S@](=O)/C=C/[C@H](O)CCO:

bond	length (Å)
C1-S2	1.799
S2=O3	1.482
S2-C4	1.772
C4=C5	1.328
C5-C6	1.503
C6-O7	1.413
C6-C8	1.532
C8-C9	1.513
C9-O10	1.431
C1-H11	1.088
C1-H12	1.089
C1-H13	1.087
C4-H14	1.082
C5-H15	1.087
C6-H16	1.093
O7-H17	0.964
C8-H18	1.090
C8-H19	1.092
C9-H20	1.092
C9-H21	1.092
O10-H22	0.958

angle	value (degrees)
C1-S2-O3	106.8
C1-S2-C4	96.0
O3-S2-C4	107.5
S2-C4-C5	119.3
C4-C5-C6	124.0
C5-C6-O7	112.6
C5-C6-C8	110.8
O7-C6-C8	112.1
C6-C8-C9	113.9
C8-C9-O10	107.9

C[S@](=O)/C=C\[C@H](O)CCO:

bond	length (Å)
C1-S2	1.797
S2=O3	1.493
S2-C4	1.776
C4=C5	1.336
C5-C6	1.511
C6-O7	1.420
C6-C8	1.521
C8-C9	1.521
C9-O10	1.412
C1-H11	1.087
C1-H12	1.089
C1-H13	1.088
C4-H14	1.084
C5-H15	1.086
C6-H16	1.097
O7-H17	0.976
C8-H18	1.092
C8-H19	1.093
C9-H20	1.089
C9-H21	1.097
O10-H22	0.964

angle	value (degrees)
C1-S2-O3	106.5
C1-S2-C4	96.9
O3-S2-C4	110.2
S2-C4-C5	128.0
C4-C5-C6	129.0
C5-C6-O7	112.5
C5-C6-C8	110.1
O7-C6-C8	108.3
C6-C8-C9	112.9
C8-C9-O10	112.8

C=C[C@]1(Oc2ccc3conc3c2)C[C@@H](O)SC[C@H]1C(N)=O:

bond	length (Å)
C1=C2	1.331
C2-C3	1.508
C3-O4	1.457
O4-C5	1.380
C5:C6	1.440
C6:C7	1.361
C7:C8	1.424
C8:C9	1.367
C9:O10	1.335
O10:N11	1.391
N11:C12	1.322
C12:C13	1.424
C3-C14	1.532
C14-C15	1.523
C15-O16	1.414
C15-S17	1.805
S17-C18	1.804
C18-C19	1.528
C19-C20	1.529
C20-N21	1.356
C20=O22	1.217
C19-C3	1.541
C13:C5	1.362
C12:C8	1.429
C1-H23	1.080
C1-H24	1.080
C2-H25	1.085
C6-H26	1.079
C7-H27	1.080
C9-H28	1.075
C13-H29	1.079
C14-H30	1.092
C14-H31	1.090
C15-H32	1.094
O16-H33	0.961
C18-H34	1.088
C18-H35	1.089
C19-H36	1.090
N21-H37	1.005
N21-H38	1.004

angle	value (degrees)
C1-C2-C3	126.9
C2-C3-O4	109.5
C2-C3-C14	111.8
C2-C3-C19	108.2
O4-C3-C14	111.1
O4-C3-C19	105.3
C14-C3-C19	110.7
C3-O4-C5	118.1
O4-C5-C6	117.8
O4-C5-C13	119.5
C6-C5-C13	122.6
C5-C6-C7	121.2
C6-C7-C8	118.0
C7-C8-C9	136.7

C=C[C@]1(Oc2ccc3conc3c2)C[C@@H](O)SC[C@@H]1C(N)=O:

bond	length (Å)
C1=C2	1.332
C2-C3	1.506
C3-O4	1.466
O4-C5	1.377
C5:C6	1.441
C6:C7	1.360
C7:C8	1.425
C8:C9	1.367
C9:O10	1.335
O10:N11	1.391
N11:C12	1.322
C12:C13	1.425
C3-C14	1.527
C14-C15	1.514
C15-O16	1.407
C15-S17	1.819
S17-C18	1.804
C18-C19	1.525
C19-C20	1.533
C20-N21	1.357
C20=O22	1.218
C19-C3	1.544
C13:C5	1.362
C12:C8	1.429
C1-H23	1.081
C1-H24	1.080
C2-H25	1.085
C6-H26	1.080
C7-H27	1.080
C9-H28	1.075
C13-H29	1.078
C14-H30	1.090
C14-H31	1.092
C15-H32	1.092
O16-H33	0.961
C18-H34	1.089
C18-H35	1.087
C19-H36	1.092
N21-H37	1.005
N21-H38	1.005

angle	value (degrees)
C1-C2-C3	126.1
C2-C3-O4	109.1
C2-C3-C14	114.4
C2-C3-C19	110.6
O4-C3-C14	107.9
O4-C3-C19	103.2
C14-C3-C19	111.0
C3-O4-C5	118.2
O4-C5-C6	116.6
O4-C5-C13	120.8
C6-C5-C13	122.5
C5-C6-C7	121.6
C6-C7-C8	117.6
C7-C8-C9	136.5

O/C(=C/c1cccs1)Cc1cccs1:

bond	length (Å)
O1-C2	1.364
C2=C3	1.340
C3-C4	1.459
C4:C5	1.373
C5:C6	1.421
C6:C7	1.365
C7:S8	1.712
C2-C9	1.506
C9-C10	1.500
C10:C11	1.370
C11:C12	1.423
C12:C13	1.364
C13:S14	1.712
S8:C4	1.727
S14:C10	1.720
O1-H15	0.964
C3-H16	1.083
C5-H17	1.079
C6-H18	1.079
C7-H19	1.077
C9-H20	1.093
C9-H21	1.088
C11-H22	1.080
C12-H23	1.079
C13-H24	1.077

angle	value (degrees)
O1-C2-C3	118.3
O1-C2-C9	115.7
C3-C2-C9	126.0
C2-C3-C4	124.9
C3-C4-C5	129.9
C3-C4-S8	119.9
C5-C4-S8	110.2
C4-C5-C6	113.3
C5-C6-C7	112.4
C6-C7-S8	111.5
C7-S8-C4	92.6
C2-C9-C10	111.5
C9-C10-C11	127.9
C9-C10-S14	121.3